**Proton affinities, calculated (gas phase, 298.15 K, ±2 kJ/mol)**

O=CCNS(=O)(=O)CCO

ion formed: atom, proton affinity (kJ/mol)
- O=CCNS(=O)(=O)CC[OH2+]: O, 849
- O=CCNS(=O)(=[OH+])CCO: O, 848
- O=S(=O)(CCO)NCC=[OH+]: O, 848

N#Cc1ccc(CCl)o1

- [NH+]#Cc1ccc(CCl)o1: N, 793

CC(=O)OOC(=O)CF

- CC(=[OH+])OOC(=O)CF: O, 781
- CC(=O)OOC(=[OH+])CF: O, 775
- CC(=O)O[OH+]C(=O)CF: O, 713